# Conformers, computed (gas phase, atoms numbered as in the SMILES, hydrogens last, from a machine-learned potential, ±0.1 kcal/mol)

## C#C[C@@H]1[C@H](Oc2ncc(N(C)C)[nH]2)[C@@H](Cl)C[C@@H]([N+](=O)[O-])[C@]1(Cl)NO

| conformer | shape | ΔE (kcal/mol) |
| --- | --- | --- |
| 1 | C3-C4-O5-C6 75°; C4-O5-C6-N7 -4°; C8-C9-N10-C11 118°; C16-C17-N18-O19 40°; C17-C21-N23-O24 75°; C2 on C3 axial; O5 on C4 equatorial; Cl15 on C14 equatorial; N18 on C17 equatorial; Cl22 on C21 axial; N23 on C21 equatorial; hydrogen bond O24-H···O20 2.30 Å | 0.00 |
| 2 | C3-C4-O5-C6 79°; C4-O5-C6-N7 -4°; C8-C9-N10-C11 -7°; C16-C17-N18-O19 38°; C17-C21-N23-O24 -167°; C2 on C3 axial; O5 on C4 equatorial; Cl15 on C14 equatorial; N18 on C17 equatorial; Cl22 on C21 axial; N23 on C21 equatorial | 0.38 |
| 3 | C3-C4-O5-C6 77°; C4-O5-C6-N7 -2°; C8-C9-N10-C11 -118°; C16-C17-N18-O19 -54°; C17-C21-N23-O24 -32°; C2 on C3 axial; O5 on C4 equatorial; Cl15 on C14 equatorial; N18 on C17 equatorial; Cl22 on C21 axial; N23 on C21 equatorial; hydrogen bond N23-H···O20 2.26 Å | 1.01 |
| 4 | C3-C4-O5-C6 77°; C4-O5-C6-N7 -2°; C8-C9-N10-C11 120°; C16-C17-N18-O19 -3°; C17-C21-N23-O24 -40°; C2 on C3 axial; O5 on C4 equatorial; Cl15 on C14 equatorial; N18 on C17 equatorial; Cl22 on C21 axial; N23 on C21 equatorial; hydrogen bond N23-H···O20 2.21 Å | 1.12 |
| 5 | C3-C4-O5-C6 76°; C4-O5-C6-N7 -8°; C8-C9-N10-C11 -120°; C16-C17-N18-O19 58°; C17-C21-N23-O24 68°; C2 on C3 axial; O5 on C4 equatorial; Cl15 on C14 equatorial; N18 on C17 equatorial; Cl22 on C21 axial; N23 on C21 equatorial | 1.68 |

## C1COC[C@@H]2CCO[C@@H]2C1

| conformer | shape | ΔE (kcal/mol) |
| --- | --- | --- |
| 1 | differs in other angles | 0.00 |
| 2 | differs in other angles | 0.98 |
| 3 | differs in other angles | 1.07 |
| 4 | differs in other angles | 2.12 |
| 5 | differs in other angles | 5.80 |